# Reaction thermochemistry, calculated (gas phase, 298.15 K, ±0.6 kcal/mol)

reaction	type	ΔH (kcal/mol)
CSc1ccc(S)nn1 + O[N+](=O)[O-] → CSc1cc([N+](=O)[O-])c(S)nn1 + O	nitration of the aromatic ring with nitric acid	-23.9
CSc1ccc(S)nn1 + OO → CS(=O)c1ccc(S)nn1 + O	oxidation of the sulfur atom with hydrogen peroxide	-48.1
Cc1ccc(Br)nn1 + O[N+](=O)[O-] → Cc1cc([N+](=O)[O-])c(Br)nn1 + O	nitration of the aromatic ring with nitric acid	-20.1
Cc1ccc(Br)nn1 + O[N+](=O)[O-] → Cc1nnc(Br)cc1[N+](=O)[O-] + O	nitration of the aromatic ring with nitric acid	-23.3
Cc1ccc(C#N)nn1 + O → Cc1ccc(C(N)=O)nn1	addition of water to the C≡N bond	-26.1
Cc1ccc(C#N)nn1 + ClCl → Cc1nnc(C#N)cc1Cl + Cl	chlorination of the aromatic ring	-28.1
Cc1ccc(C)nn1 + ClCl → Cc1cc(Cl)c(C)nn1 + Cl	chlorination of the aromatic ring	-29.4
Cc1ccc(C)nn1 + ClCl → Cc1ccc(CCl)nn1 + Cl	chlorination of a saturated carbon	-26.3
Cc1ccc(Cl)nn1 + ClCl → ClCc1ccc(Cl)nn1 + Cl	chlorination of a saturated carbon	-25.7
Cc1ccc(Cl)nn1 + O[N+](=O)[O-] → Cc1nnc(Cl)cc1[N+](=O)[O-] + O	nitration of the aromatic ring with nitric acid	-23.2
Cc1ccc(F)nn1 + ClCl → Cc1cc(Cl)c(F)nn1 + Cl	chlorination of the aromatic ring	-26.1
Cc1ccc(F)nn1 + O[N+](=O)[O-] → Cc1nnc(F)cc1[N+](=O)[O-] + O	nitration of the aromatic ring with nitric acid	-23.0
Cc1ccc(N)nn1 + ClCl → Cc1cc(Cl)c(N)nn1 + Cl	chlorination of the aromatic ring	-29.7
Cc1ccc(N)nn1 + O[N+](=O)[O-] → Cc1nnc(N)cc1[N+](=O)[O-] + O	nitration of the aromatic ring with nitric acid	-25.4
Cc1ccc(S)nn1 + ClCl → Cc1cc(Cl)c(S)nn1 + Cl	chlorination of the aromatic ring	-28.4
Cc1ccc(S)nn1 + ClCl → Sc1ccc(CCl)nn1 + Cl	chlorination of a saturated carbon	-26.1